## Geometry of COC(=O)[C@H](N)O/N=C\Oc1nnc(Cl)s1, C6H7ClN4O4S, computed (gas phase, Å, at the energy minimum)

23
COC(=O)[C@H](N)O/N=C\Oc1nnc(Cl)s1
C -0.4317 -2.4605 1.0918
H -0.6380 3.0083 0.4249
C 1.3885 -3.9031 1.1902
O -0.9771 -3.1774 0.2957
C 0.5500 2.6887 -1.7393
Cl 2.1093 4.7664 -4.7950
O -0.5193 -0.2060 0.5767
H -2.8034 -1.6243 0.7979
C -0.4563 1.9683 0.2109
C 1.3872 4.0606 -3.4283
O 0.7566 -2.6986 1.6450
N -0.8411 1.0681 1.0159
H -2.8413 -0.3619 1.8776
N -2.4188 -1.2509 1.6550
H 1.5695 -3.8467 0.1204
S 1.4394 2.3464 -3.1800
H 2.3214 -3.9650 1.7368
H 0.7563 -4.7605 1.4029
C -1.0145 -1.1400 1.5699
O 0.2040 1.6591 -0.9509
N 0.2785 3.9323 -1.5239
N 0.7737 4.7426 -2.5220
H -0.5928 -0.8460 2.5277

Rotational constants (GHz): 1.046, 0.142, 0.130